## Calculated bond strengths of NCC=CCl (isolated molecules, 298.15 K, ±0.4 kcal/mol)

| bond | radicals formed | bond dissociation enthalpy (kcal/mol) |
| --- | --- | --- |
| C-N | [NH2] (amino radical) + [CH2]C=CCl | 69.3 |
| C-C | [CH2]N + [CH]=CCl | 94.5 |
| C-Cl | [CH]=CCN + [Cl] (chlorine atom) | 95.1 |
| N-H | [NH]CC=CCl + [H] (hydrogen atom) | 99.8 |
| C-H | N[CH]C=CCl + [H] (hydrogen atom) | 76.6 |
| C-H | NC[C]=CCl + [H] (hydrogen atom) | 108.4 |
| C-H | NCC=[C]Cl + [H] (hydrogen atom) | 108.6 |